Bonds broken and formed (calculated, gas phase, 298.15 K, bond dissociation enthalpies in kcal/mol, machine-learned potential, ±0.5 kcal/mol)

O=[N+]([O-])OC1CCCO1 + C → CC1COC(O[N+](=O)[O-])C1 + [H][H]
Broken: C-H in O=[N+]([O-])OC1CCCO1 98.7, C-H in C 104.7
Formed: C-C in CC1COC(O[N+](=O)[O-])C1 88.5, H-H in [H][H] 104.1
ΔH = 203.4 - 192.6 = 10.8 kcal/mol

OC1CC(S)CO1 + F → OC1CC(F)CO1 + S
Broken: C-S in OC1CC(S)CO1 72.6, F-H in F 136.3
Formed: C-F in OC1CC(F)CO1 112.7, S-H in S 90.9
ΔH = 208.9 - 203.6 = 5.3 kcal/mol